Computed geometry and vibrations (gas phase, Å, at the energy minimum)

**CSc1cc(CC(N)=O)c(C(C)=O)cn1, C10H12N2O2S**

27
CSc1cc(CC(N)=O)c(C(C)=O)cn1
C 2.8936 -1.6605 -3.2327
S 2.6077 -2.2474 -1.5591
C 1.5070 -1.0283 -0.9595
C 1.0446 -1.1618 0.3554
C 0.1627 -0.2334 0.8766
C -0.2927 -0.4190 2.3010
C -1.3753 -1.4938 2.3648
N -2.6353 -1.0338 2.2057
O -1.0951 -2.6657 2.5330
C -0.2342 0.8323 0.0363
C -1.2162 1.8731 0.4313
C -1.2021 3.1933 -0.2994
O -2.0384 1.6835 1.3143
C 0.3166 0.8817 -1.2432
N 1.1573 -0.0183 -1.7549
H 3.3344 -0.6690 -3.2190
H 3.5839 -2.3733 -3.6773
H 1.9637 -1.6403 -3.7919
H 1.3689 -1.9961 0.9634
H -0.6507 0.5128 2.7261
H 0.5410 -0.7962 2.8880
H -2.7850 -0.0694 1.9581
H -3.3794 -1.7046 2.1505
H -0.1933 3.5919 -0.3857
H -1.8390 3.8873 0.2393
H -1.5979 3.0658 -1.3074
H 0.0533 1.6892 -1.9136

Vibrational wavenumbers, cm⁻¹: 39, 56, 63, 71, 88, 137, 151, 163, 165, 207, 223, 256, 265, 304, 383, 410, 438, 461, 467, 497, 534, 578, 579, 625, 658, 681, 733, 744, 757, 806, 873, 913, 928, 953, 965, 979, 983, 994, 1046, 1066, 1115, 1147, 1183, 1234, 1280, 1310, 1316, 1334, 1360, 1363, 1391, 1397, 1465, 1478, 1480, 1487, 1489, 1514, 1566, 1624, 1633, 1720, 1767, 3050, 3063, 3095, 3125, 3161, 3162, 3166, 3168, 3184, 3188, 3557, 3713
Zero-point energy: 132.3 kcal/mol
Entropy at 298.15 K (vibrations below 60 cm^-1 counted as 60): 524.6 J/(mol K)
Rotational constants (GHz): 0.745, 0.371, 0.261

**N#CCOC(=O)c1cccc(C2CC2)c1, C12H11NO2**

26
N#CCOC(=O)c1cccc(C2CC2)c1
N -5.1490 -3.3429 -1.7162
C -4.6393 -2.4007 -1.2843
C -4.0279 -1.1926 -0.7307
O -2.6179 -1.3922 -0.7430
C -1.9255 -0.3359 -0.2519
O -2.4736 0.6602 0.1472
C -0.4625 -0.5655 -0.2720
C 0.0912 -1.7515 -0.7537
C 1.4707 -1.9006 -0.7413
C 2.2821 -0.8810 -0.2556
C 1.7381 0.3108 0.2281
C 2.6316 1.3775 0.7376
C 2.2818 2.8306 0.5298
C 2.2066 2.2390 1.9013
C 0.3520 0.4542 0.2129
H -4.3828 -1.0260 0.2846
H -4.2980 -0.3272 -1.3329
H -0.5478 -2.5361 -1.1282
H 1.9169 -2.8128 -1.1105
H 3.3569 -1.0093 -0.2504
H 3.6837 1.1340 0.6903
H 3.0898 3.5110 0.3106
H 1.3551 3.0392 0.0160
H 2.9632 2.5157 2.6190
H 1.2286 2.0467 2.3175
H -0.1239 1.3556 0.5754

Vibrational wavenumbers, cm⁻¹: 23, 59, 68, 71, 103, 125, 153, 207, 223, 298, 330, 346, 349, 392, 435, 452, 540, 565, 584, 674, 702, 764, 765, 802, 821, 835, 882, 908, 942, 944, 951, 986, 1002, 1016, 1023, 1047, 1054, 1079, 1086, 1113, 1133, 1142, 1191, 1205, 1207, 1246, 1266, 1290, 1320, 1349, 1402, 1423, 1477, 1478, 1498, 1511, 1532, 1633, 1659, 1782, 2310, 3080, 3128, 3145, 3148, 3172, 3177, 3192, 3200, 3225, 3232, 3245
Zero-point energy: 128.3 kcal/mol
Entropy at 298.15 K (vibrations below 60 cm^-1 counted as 60): 491.0 J/(mol K)
Rotational constants (GHz): 1.515, 0.273, 0.236

**C/N=C(/CC(F)F)S(C)(=O)=O, C5H9F2NO2S**

20
C/N=C(/CC(F)F)S(C)(=O)=O
C -1.9829 -1.5800 0.3786
N -1.5264 -0.2433 0.7121
C -0.6473 0.3951 0.0706
C -0.2650 1.7878 0.4982
C 1.1759 1.9278 0.9425
F 1.5108 0.8843 1.7591
F 1.2993 3.0623 1.6742
S 0.2384 -0.2262 -1.4017
C 1.2545 -1.5106 -0.7410
O -0.7018 -0.8014 -2.3175
O 1.1019 0.8368 -1.8333
H -3.0698 -1.5665 0.4085
H -1.6602 -1.9567 -0.5890
H -1.6514 -2.2437 1.1771
H -0.9048 2.0446 1.3395
H -0.4323 2.4933 -0.3154
H 1.8955 1.9599 0.1308
H 0.6261 -2.3030 -0.3456
H 1.8921 -1.0876 0.0308
H 1.8475 -1.8729 -1.5785

Vibrational wavenumbers, cm⁻¹: 40, 56, 79, 117, 150, 186, 193, 224, 268, 273, 282, 349, 371, 429, 440, 499, 554, 559, 610, 689, 772, 882, 965, 977, 980, 1086, 1111, 1120, 1130, 1149, 1173, 1201, 1266, 1326, 1353, 1370, 1422, 1427, 1438, 1456, 1464, 1465, 1490, 1527, 1713, 3046, 3060, 3075, 3122, 3140, 3144, 3158, 3166, 3179
Zero-point energy: 94.0 kcal/mol
Entropy at 298.15 K (vibrations below 60 cm^-1 counted as 60): 458.9 J/(mol K)
Rotational constants (GHz): 1.439, 0.704, 0.596

**C/N=C(\CC(F)F)S(C)(=O)=O, C5H9F2NO2S**

20
C/N=C(\CC(F)F)S(C)(=O)=O
C 0.6334 1.7617 1.4939
N 0.8550 0.9487 0.3119
C 0.2506 -0.1473 0.1523
C -0.7533 -0.8652 1.0175
C -2.1705 -0.4386 0.7040
F -3.0184 -1.0846 1.5419
F -2.3090 0.8947 0.9468
S 0.5832 -1.0353 -1.3676
C 1.6673 0.0080 -2.2774
O 1.2749 -2.2417 -1.0170
O -0.6763 -1.1241 -2.0549
H 0.0961 2.6563 1.1845
H 1.6037 2.0711 1.8747
H 0.0644 1.2736 2.2835
H -0.5675 -0.6717 2.0721
H -0.6739 -1.9384 0.8457
H -2.4712 -0.6332 -0.3221
H 1.1742 0.9532 -2.4755
H 1.8545 -0.5380 -3.1998
H 2.5827 0.1509 -1.7144

Vibrational wavenumbers, cm⁻¹: 40, 57, 72, 98, 133, 170, 190, 202, 270, 293, 301, 353, 366, 411, 459, 515, 539, 564, 639, 724, 813, 889, 958, 975, 987, 1080, 1105, 1121, 1133, 1144, 1171, 1192, 1260, 1322, 1354, 1361, 1413, 1428, 1440, 1450, 1457, 1477, 1493, 1514, 1730, 3048, 3072, 3078, 3127, 3130, 3136, 3146, 3177, 3200
Zero-point energy: 94.0 kcal/mol
Entropy at 298.15 K (vibrations below 60 cm^-1 counted as 60): 462.7 J/(mol K)
Rotational constants (GHz): 1.389, 0.694, 0.552